**Calculated electron affinities of radicals (gas phase, 298.15 K, from a machine-learned potential, ±0.02 eV)**

radical	anion	electron affinity (eV)
CC(CO)C[CH]C(N)=O	CC(CO)C[CH-]C(N)=O	1.935
CC(CO)CCC([NH])=O	CC(CO)CCC([NH-])=O	3.313